Computed heats of reaction (gas phase, 298.15 K, ±0.02 eV):

reaction,heat of reaction (eV),ΔG (eV)
C#CC1CCOC1 + ClCl ⇌ C#CC1COC(Cl)C1 + Cl,-1.513,-1.487